Molecules relaxed and distorted, calculated positions (Å). Atoms in the order of the SMILES, hydrogens last

CC(=O)/C=C/C(=O)OC[N+](=O)[O-]:

Relaxed:
19
positions
C 0.896 -3.699 1.244
C 1.145 -2.588 0.265
O 1.855 -2.718 -0.709
C 0.466 -1.288 0.554
C 0.597 -0.247 -0.272
C -0.086 1.023 0.031
O -0.774 1.259 0.985
O 0.179 1.950 -0.938
C -0.477 3.159 -0.772
N -1.918 3.063 -1.224
O -2.534 4.113 -1.155
O -2.340 1.995 -1.610
H 1.216 -3.391 2.240
H 1.433 -4.591 0.940
H -0.174 -3.907 1.301
H -0.144 -1.196 1.445
H 1.193 -0.316 -1.170
H -0.012 3.895 -1.417
H -0.523 3.483 0.262

1.121 eV higher:
19
positions
C 0.851 -3.645 1.198
C 1.104 -2.603 0.262
O 1.849 -2.719 -0.685
C 0.456 -1.341 0.590
C 0.662 -0.296 -0.312
C -0.023 0.985 0.068
O -0.845 1.298 0.891
O 0.183 1.917 -0.902
C -0.467 3.200 -0.728
N -1.927 3.047 -1.232
O -2.481 4.124 -1.208
O -2.377 2.038 -1.566
H 1.154 -3.418 2.184
H 1.433 -4.562 0.926
H -0.201 -3.953 1.300
H -0.174 -1.228 1.423
H 1.208 -0.311 -1.190
H 0.018 3.865 -1.440
H -0.503 3.493 0.219

C=CO[C@H](/C=C/c1ccc(Cl)cc1)OC(F)(F)F:

5.854 eV higher:
28
positions
C 1.003 -3.302 3.769
C 1.384 -2.659 2.670
O 0.360 -1.907 1.795
C 1.087 -1.438 0.709
C -0.198 -0.550 0.216
C 0.114 0.827 -0.187
C -0.990 1.725 -0.712
C -2.274 1.228 -0.884
C -3.321 2.184 -1.436
C -2.857 3.400 -1.980
Cl -3.966 4.629 -2.765
C -1.452 3.850 -1.863
C -0.525 2.889 -1.235
O 1.422 -2.362 -0.043
C 2.556 -2.026 -0.767
F 2.867 -3.226 -1.613
F 2.715 -0.951 -1.506
F 3.656 -2.123 0.078
H 1.874 -3.758 4.364
H 0.109 -3.307 3.882
H 2.515 -2.448 2.492
H 1.822 -0.687 1.003
H -1.089 -1.046 -0.078
H 1.080 1.317 -0.007
H -2.656 0.347 -0.578
H -4.312 1.835 -1.493
H -1.261 4.724 -2.353
H 0.448 3.206 -1.187

Relaxed:
28
positions
C 1.050 -3.309 3.709
C 1.409 -2.570 2.668
O 0.469 -1.956 1.877
C 0.968 -1.306 0.762
C -0.126 -0.508 0.152
C 0.036 0.778 -0.165
C -0.964 1.652 -0.783
C -2.310 1.289 -0.912
C -3.220 2.135 -1.523
C -2.789 3.365 -2.010
Cl -3.925 4.423 -2.771
C -1.464 3.757 -1.887
C -0.563 2.897 -1.271
O 1.398 -2.337 -0.169
C 2.571 -2.124 -0.776
F 2.794 -3.112 -1.618
F 2.604 -0.971 -1.453
F 3.595 -2.076 0.093
H 1.811 -3.762 4.321
H 0.010 -3.469 3.951
H 2.441 -2.400 2.386
H 1.834 -0.690 1.013
H -1.045 -1.049 -0.031
H 1.002 1.237 0.025
H -2.655 0.341 -0.526
H -4.259 1.854 -1.621
H -1.148 4.715 -2.269
H 0.473 3.196 -1.174

CO/C(CCc1ccccc1)=N/CC(F)(F)F:

2.391 eV higher:
31
positions
C 0.078 -1.813 3.106
O -1.022 -1.396 2.304
C -0.775 -0.135 1.522
C -1.950 0.255 0.694
C -2.183 -0.597 -0.408
C -1.015 -0.547 -1.377
C -0.908 0.430 -2.346
C 0.217 0.698 -3.143
C 1.308 -0.224 -3.104
C 1.182 -1.212 -2.125
C 0.132 -1.413 -1.297
N 0.369 0.306 1.633
C 0.728 1.389 0.776
C 2.123 2.018 1.204
F 3.067 1.060 1.106
F 2.374 3.017 0.562
F 2.058 2.409 2.555
H -0.398 -2.730 3.580
H 0.854 -2.107 2.401
H 0.405 -1.195 3.792
H -2.836 0.151 1.392
H -1.798 1.336 0.502
H -3.072 -0.269 -0.938
H -2.259 -1.650 -0.090
H -1.740 1.126 -2.513
H 0.182 1.435 -3.964
H 2.157 -0.006 -3.630
H 2.060 -1.882 -1.947
H 0.116 -2.208 -0.488
H 0.055 2.340 0.927
H 0.838 1.195 -0.236

Relaxed:
31
positions
C -0.012 -1.847 3.034
O -1.078 -1.284 2.270
C -0.767 -0.180 1.562
C -1.953 0.268 0.758
C -2.155 -0.621 -0.483
C -0.988 -0.519 -1.425
C -0.943 0.489 -2.389
C 0.179 0.656 -3.192
C 1.277 -0.184 -3.038
C 1.239 -1.198 -2.087
C 0.111 -1.366 -1.290
N 0.405 0.296 1.614
C 0.741 1.447 0.814
C 2.083 1.977 1.255
F 3.059 1.083 1.091
F 2.406 3.059 0.530
F 2.084 2.345 2.539
H -0.433 -2.724 3.513
H 0.820 -2.115 2.388
H 0.343 -1.134 3.776
H -2.835 0.209 1.396
H -1.824 1.303 0.445
H -3.070 -0.310 -0.986
H -2.290 -1.652 -0.157
H -1.794 1.148 -2.508
H 0.198 1.442 -3.935
H 2.154 -0.050 -3.656
H 2.087 -1.855 -1.962
H 0.089 -2.152 -0.545
H 0.034 2.274 0.913
H 0.833 1.193 -0.244

C/N=C(/CC1CCC1)B(O)O:

Relaxed:
25
positions
C 0.275 2.534 2.497
N 0.975 1.540 1.703
C 0.466 1.148 0.594
C 1.245 0.136 -0.209
C 0.568 -1.222 -0.233
C 1.158 -2.324 -1.139
C -0.283 -2.803 -1.418
C -0.775 -1.405 -0.987
B -0.930 1.624 -0.005
O -2.128 1.442 0.624
O -0.928 2.205 -1.232
H 0.969 3.342 2.724
H -0.013 2.088 3.450
H -0.612 2.965 2.023
H 2.242 0.054 0.225
H 1.340 0.497 -1.238
H 0.467 -1.603 0.787
H 1.601 -1.881 -2.032
H 1.863 -3.026 -0.701
H -0.525 -3.141 -2.422
H -0.589 -3.564 -0.701
H -1.704 -1.334 -0.424
H -0.824 -0.729 -1.843
H -2.043 1.020 1.479
H -1.814 2.435 -1.521

0.434 eV higher:
25
positions
C 0.292 2.536 2.494
N 0.972 1.561 1.685
C 0.441 1.121 0.614
C 1.286 0.165 -0.254
C 0.563 -1.224 -0.195
C 1.154 -2.325 -1.169
C -0.299 -2.781 -1.427
C -0.814 -1.423 -0.946
B -0.919 1.592 0.019
O -2.113 1.446 0.627
O -0.898 2.219 -1.202
H 0.982 3.322 2.691
H -0.014 2.057 3.464
H -0.622 2.969 2.034
H 2.247 0.074 0.249
H 1.359 0.527 -1.219
H 0.486 -1.623 0.797
H 1.618 -1.874 -2.017
H 1.844 -3.011 -0.692
H -0.508 -3.145 -2.432
H -0.581 -3.533 -0.694
H -1.703 -1.336 -0.420
H -0.820 -0.744 -1.832
H -2.087 1.025 1.489
H -1.807 2.435 -1.532

C=C/C=C/c1ccccc1:

1.231 eV higher:
20
positions
C -0.202 -1.275 -4.063
C -0.629 -1.256 -2.842
C -0.154 -0.538 -1.628
C -0.707 -0.604 -0.398
C -0.145 0.104 0.765
C 1.018 0.785 0.711
C 1.480 1.478 1.906
C 0.737 1.422 3.107
C -0.447 0.634 2.990
C -0.892 0.018 1.903
H 0.802 -0.795 -4.219
H -0.651 -1.849 -4.845
H -1.595 -1.777 -2.683
H 0.807 -0.051 -1.911
H -1.620 -0.989 -0.329
H 1.657 0.938 -0.135
H 2.439 1.932 1.845
H 1.148 1.844 3.988
H -1.082 0.591 3.949
H -1.816 -0.478 1.862

Relaxed:
20
positions
C -0.161 -1.324 -4.036
C -0.707 -1.283 -2.814
C -0.112 -0.591 -1.689
C -0.680 -0.555 -0.470
C -0.164 0.118 0.721
C 1.037 0.838 0.733
C 1.480 1.459 1.890
C 0.734 1.376 3.065
C -0.460 0.667 3.068
C -0.901 0.044 1.906
H 0.777 -0.828 -4.245
H -0.640 -1.849 -4.849
H -1.650 -1.788 -2.632
H 0.830 -0.087 -1.873
H -1.624 -1.075 -0.337
H 1.630 0.915 -0.168
H 2.409 2.011 1.881
H 1.082 1.862 3.965
H -1.047 0.596 3.972
H -1.832 -0.508 1.913

CS(=O)(=O)C/C(O)=C\CF:

0.872 eV higher:
19
positions
C -0.231 -1.798 1.048
S -1.263 -1.404 -0.304
O -1.345 -2.512 -1.233
O -2.548 -0.922 0.159
C -0.485 -0.039 -1.089
C -0.414 1.226 -0.181
O -1.578 1.699 0.302
C 0.770 1.783 0.264
C 2.108 1.148 -0.193
F 2.311 -0.031 0.390
H -0.820 -2.663 1.525
H -0.256 -1.024 1.676
H 0.696 -2.076 0.691
H 0.579 -0.306 -1.371
H -1.054 0.201 -1.932
H -2.183 0.966 0.217
H 0.778 2.615 1.018
H 2.186 1.098 -1.245
H 2.918 1.806 0.195

Relaxed:
19
positions
C -0.288 -1.828 1.047
S -1.299 -1.384 -0.323
O -1.307 -2.456 -1.269
O -2.551 -0.874 0.182
C -0.460 0.005 -1.062
C -0.391 1.190 -0.146
O -1.574 1.716 0.244
C 0.759 1.739 0.266
C 2.096 1.228 -0.143
F 2.366 -0.012 0.461
H -0.800 -2.659 1.529
H -0.206 -0.980 1.721
H 0.689 -2.130 0.682
H 0.520 -0.342 -1.375
H -1.073 0.222 -1.940
H -2.247 1.017 0.225
H 0.703 2.574 0.949
H 2.178 1.065 -1.217
H 2.884 1.908 0.168